# Torsional profiles, computed (gas phase, the rest relaxed at each angle, atoms numbered as in the SMILES, hydrogens last, ±0.4 kJ/mol)

## Oc1cc(Cl)ccn1

| H9-O1-C2-C3 angle (degrees) | torsional energy (kJ/mol) |
| --- | --- |
| -165 | 2.2 |
| -150 | 8.4 |
| -135 | 17.0 |
| -120 | 25.8 |
| -105 | 32.9 |
| -90 | 36.8 |
| -75 | 37.0 |
| -60 | 34.2 |
| -45 | 29.7 |
| -30 | 25.2 |
| -15 | 22.0 |
| 0 | 20.8 |
| 15 | 22.0 |
| 30 | 25.2 |
| 45 | 29.7 |
| 60 | 34.2 |
| 75 | 37.0 |
| 90 | 36.8 |
| 105 | 32.9 |
| 120 | 25.8 |
| 135 | 17.0 |
| 150 | 8.4 |
| 165 | 2.2 |
| 180 | 0.0 |

## CSc1cncs1

| C1-S2-C3-C4 angle (degrees) | torsional energy (kJ/mol) |
| --- | --- |
| -165 | 5.8 |
| -150 | 3.9 |
| -135 | 2.0 |
| -120 | 0.6 |
| -105 | 0.0 |
| -90 | 0.5 |
| -75 | 2.1 |
| -60 | 4.3 |
| -45 | 5.9 |
| -30 | 5.8 |
| -15 | 4.7 |
| 0 | 4.1 |
| 15 | 4.7 |
| 30 | 5.8 |
| 45 | 5.9 |
| 60 | 4.3 |
| 75 | 2.1 |
| 90 | 0.5 |
| 105 | 0.0 |
| 120 | 0.6 |
| 135 | 2.0 |
| 150 | 3.9 |
| 165 | 5.8 |
| 180 | 6.6 |

## O=C1NC(=O)[C@@H]([N+](=O)[O-])N1

| C4-C6-N7-O8 angle (degrees) | torsional energy (kJ/mol) |
| --- | --- |
| -165 | 6.9 |
| -150 | 5.3 |
| -135 | 3.6 |
| -120 | 1.9 |
| -105 | 0.5 |
| -90 | 0.0 |
| -75 | 0.9 |
| -60 | 3.0 |
| -45 | 5.6 |
| -30 | 7.5 |
| -15 | 8.3 |
| 0 | 8.2 |
| 15 | 7.2 |
| 30 | 5.7 |
| 45 | 3.8 |
| 60 | 1.9 |
| 75 | 0.4 |
| 90 | 0.0 |
| 105 | 0.9 |
| 120 | 2.8 |
| 135 | 5.1 |
| 150 | 7.2 |
| 165 | 8.3 |
| 180 | 8.1 |

## COc1ncccc1N

| C1-O2-C3-N4 angle (degrees) | torsional energy (kJ/mol) |
| --- | --- |
| -165 | 53.6 |
| -150 | 47.9 |
| -135 | 43.0 |
| -120 | 34.1 |
| -105 | 28.4 |
| -90 | 25.1 |
| -75 | 21.9 |
| -60 | 17.6 |
| -45 | 12.2 |
| -30 | 6.2 |
| -15 | 1.7 |
| 0 | 0.0 |
| 15 | 1.7 |
| 30 | 6.2 |
| 45 | 12.2 |
| 60 | 17.6 |
| 75 | 21.9 |
| 90 | 25.1 |
| 105 | 28.4 |
| 120 | 34.1 |
| 135 | 43.0 |
| 150 | 47.9 |
| 165 | 53.6 |
| 180 | 56.5 |

## OCC(Br)Br

| O1-C2-C3-Br4 angle (degrees) | torsional energy (kJ/mol) |
| --- | --- |
| -165 | 12.7 |
| -150 | 18.5 |
| -135 | 24.7 |
| -120 | 26.3 |
| -105 | 20.6 |
| -90 | 10.7 |
| -75 | 2.3 |
| -60 | 0.0 |
| -45 | 5.3 |
| -30 | 15.7 |
| -15 | 26.7 |
| 0 | 32.2 |
| 15 | 26.7 |
| 30 | 15.7 |
| 45 | 5.3 |
| 60 | 0.0 |
| 75 | 2.3 |
| 90 | 10.7 |
| 105 | 20.6 |
| 120 | 26.3 |
| 135 | 24.7 |
| 150 | 18.5 |
| 165 | 12.7 |
| 180 | 11.1 |